Deprotonation enthalpies (computed, isolated molecules, 298.15 K, machine-learned potential, ±2 kJ/mol):

CS(=O)c1nccc(-c2ccc([N+](=O)[O-])cc2)n1:

ion formed: atom; deprotonation enthalpy (kJ/mol)
[CH2-]S(=O)c1nccc(-c2ccc([N+](=O)[O-])cc2)n1: C; 1523.4

Sc1ccncc1C1CC1:

[S-]c1ccncc1C1CC1: S; 1390.1

Cc1cccc(CCS(C)(=O)=O)c1:

[CH2-]S(=O)(=O)CCc1cccc(C)c1: C; 1530.4
Cc1cccc(C[CH-]S(C)(=O)=O)c1: C; 1531.0

OCCC1CC(C(F)F)C1:

[O-]CCC1CC(C(F)F)C1: O; 1550.3

Oc1cnccc1Br:

[O-]c1cnccc1Br: O; 1408.9